Vibrations, computed (gas phase, harmonic)

**N#Cc1ccc(OC(F)(F)F)c(C[C@@H]2Cc3ccccc32)c1, C17H12F3NO**

Harmonic vibrations (cm^-1): 12, 28, 30, 54, 66, 78, 106, 121, 150, 171, 205, 252, 262, 297, 331, 360, 402, 405, 428, 447, 469, 483, 487, 522, 556, 563, 573, 594, 623, 627, 656, 708, 721, 727, 750, 760, 784, 807, 828, 837, 873, 888, 918, 924, 950, 964, 968, 986, 1000, 1001, 1020, 1068, 1106, 1122, 1149, 1163, 1170, 1187, 1192, 1217, 1219, 1225, 1236, 1240, 1251, 1276, 1296, 1303, 1323, 1334, 1338, 1352, 1379, 1450, 1476, 1490, 1494, 1497, 1540, 1634, 1641, 1646, 1656, 2282, 3046, 3058, 3073, 3102, 3115, 3177, 3186, 3195, 3198, 3203, 3212, 3245
Zero-point energy: 6.852 eV
Entropy at 298.15 K (vibrations below 60 cm^-1 counted as 60): 579.0 J/(mol K)
Rotational constants (GHz): 0.347, 0.207, 0.144

**N#Cc1ccc(OCC(F)(F)F)c(C(N)=O)c1, C10H7F3N2O2**

Harmonic vibrations (cm^-1): 21, 28, 34, 73, 100, 121, 137, 148, 197, 231, 275, 302, 312, 375, 383, 405, 433, 455, 477, 523, 545, 563, 566, 606, 633, 634, 672, 708, 721, 794, 803, 827, 881, 918, 960, 980, 1008, 1091, 1115, 1131, 1182, 1202, 1222, 1224, 1276, 1293, 1313, 1326, 1329, 1380, 1451, 1461, 1506, 1533, 1618, 1625, 1655, 1751, 2285, 3052, 3114, 3209, 3218, 3228, 3609, 3753
Zero-point energy: 4.463 eV
Entropy at 298.15 K (vibrations below 60 cm^-1 counted as 60): 523.4 J/(mol K)
Rotational constants (GHz): 0.870, 0.243, 0.197

**N#Cc1ccc(OCc2ncccn2)c(CO)n1, C12H10N4O2**

Harmonic vibrations (cm^-1): 7, 25, 35, 82, 93, 122, 151, 170, 183, 222, 286, 304, 331, 385, 400, 419, 437, 463, 476, 495, 537, 582, 618, 622, 636, 676, 694, 761, 768, 810, 821, 848, 851, 958, 963, 1006, 1008, 1010, 1032, 1051, 1078, 1095, 1108, 1123, 1155, 1197, 1207, 1245, 1263, 1265, 1272, 1299, 1318, 1331, 1358, 1404, 1449, 1461, 1467, 1474, 1498, 1504, 1515, 1616, 1620, 1628, 1634, 2284, 3021, 3050, 3064, 3122, 3183, 3186, 3207, 3221, 3224, 3722
Zero-point energy: 5.716 eV
Entropy at 298.15 K (vibrations below 60 cm^-1 counted as 60): 520.9 J/(mol K)
Rotational constants (GHz): 0.691, 0.257, 0.218

**N#Cc1ccc(S(=O)(=O)[C@@H]2CC[C@@H]3CCCC[C@@H]3C2)cc1C(F)F, C18H21F2NO2S**

Harmonic vibrations (cm^-1): 10, 21, 27, 38, 72, 101, 107, 119, 125, 140, 172, 201, 218, 226, 248, 272, 282, 304, 318, 338, 342, 362, 368, 387, 422, 434, 456, 478, 496, 511, 538, 552, 570, 590, 606, 610, 610, 666, 694, 721, 762, 775, 802, 810, 843, 860, 861, 875, 882, 915, 924, 943, 954, 977, 995, 996, 1008, 1039, 1065, 1084, 1085, 1097, 1102, 1113, 1124, 1125, 1144, 1151, 1158, 1174, 1190, 1203, 1206, 1239, 1247, 1280, 1283, 1291, 1294, 1308, 1314, 1322, 1347, 1351, 1354, 1366, 1372, 1376, 1379, 1383, 1387, 1391, 1401, 1415, 1423, 1426, 1439, 1479, 1488, 1490, 1494, 1496, 1505, 1515, 1521, 1617, 1648, 2281, 2983, 2998, 3014, 3018, 3026, 3028, 3030, 3042, 3043, 3046, 3063, 3076, 3078, 3080, 3090, 3100, 3110, 3114, 3204, 3215, 3218
Zero-point energy: 10.012 eV
Entropy at 298.15 K (vibrations below 60 cm^-1 counted as 60): 631.7 J/(mol K)
Rotational constants (GHz): 0.497, 0.114, 0.104

**N#Cc1ccc(S(=O)(=O)[C@@H]2CC[C@@H]3CCCC[C@H]3C2)cc1C(F)F, C18H21F2NO2S**

Harmonic vibrations (cm^-1): 16, 18, 27, 36, 65, 90, 105, 114, 120, 143, 164, 203, 226, 238, 255, 259, 284, 291, 317, 334, 341, 360, 374, 407, 412, 434, 454, 467, 488, 501, 510, 537, 546, 557, 597, 607, 611, 667, 702, 739, 760, 768, 805, 824, 849, 861, 862, 880, 897, 916, 922, 951, 956, 988, 996, 998, 1009, 1049, 1076, 1079, 1086, 1104, 1107, 1120, 1125, 1139, 1148, 1158, 1167, 1178, 1185, 1201, 1207, 1233, 1248, 1264, 1284, 1291, 1294, 1302, 1313, 1325, 1334, 1342, 1349, 1369, 1372, 1375, 1382, 1382, 1389, 1393, 1396, 1408, 1414, 1423, 1440, 1481, 1488, 1490, 1493, 1496, 1500, 1507, 1521, 1616, 1648, 2282, 2961, 3001, 3012, 3015, 3018, 3024, 3027, 3028, 3041, 3048, 3064, 3064, 3076, 3076, 3080, 3089, 3093, 3110, 3205, 3215, 3218
Zero-point energy: 9.999 eV
Entropy at 298.15 K (vibrations below 60 cm^-1 counted as 60): 635.3 J/(mol K)
Rotational constants (GHz): 0.500, 0.111, 0.099

**N#Cc1ccc(S(=O)(=O)[C@@H]2CC[C@H]3CCCC[C@H]3C2)cc1C(F)F, C18H21F2NO2S**

Harmonic vibrations (cm^-1): 14, 21, 31, 34, 70, 102, 115, 121, 131, 136, 149, 192, 217, 231, 239, 253, 284, 304, 317, 326, 338, 366, 369, 401, 419, 439, 449, 462, 502, 508, 534, 542, 556, 597, 606, 606, 610, 655, 672, 753, 760, 798, 812, 817, 859, 863, 865, 880, 898, 916, 923, 947, 954, 985, 997, 998, 1024, 1044, 1061, 1067, 1086, 1100, 1102, 1111, 1126, 1127, 1140, 1150, 1158, 1166, 1184, 1204, 1224, 1247, 1257, 1264, 1278, 1284, 1295, 1305, 1314, 1317, 1328, 1340, 1351, 1368, 1369, 1377, 1380, 1383, 1385, 1389, 1394, 1412, 1417, 1424, 1439, 1487, 1490, 1492, 1497, 1502, 1508, 1512, 1521, 1616, 1648, 2282, 2995, 3008, 3019, 3021, 3024, 3025, 3027, 3031, 3039, 3041, 3066, 3070, 3078, 3081, 3087, 3091, 3104, 3113, 3207, 3218, 3220
Zero-point energy: 10.009 eV
Entropy at 298.15 K (vibrations below 60 cm^-1 counted as 60): 634.0 J/(mol K)
Rotational constants (GHz): 0.366, 0.121, 0.113